Isomers, calculated (isolated molecules, 298.15 K):

**C9H13F3O (±0.01 eV)**

isomer,ΔH relative to the lowest isomer listed (eV)
C=CC[C@@H]1CC[C@H](OC(F)(F)F)C1,0.000
C=CC[C@@H]1CC[C@@H](OC(F)(F)F)C1,0.003

**C9H13FO2 (±0.01 eV)**

isomer,ΔH relative to the lowest isomer listed (eV)
O=C(/C=C\C1CCC1)OCCF,0.073
O=C(/C=C/C1CCC1)OCCF,0.000

**C7H14O2 (±0.008 eV)**

isomer,ΔH relative to the lowest isomer listed (eV)
CC(C)CO/C=C\CO,0.088
CC(C)CO/C=C/CO,0.000

**C15H10N4S (±0.013 eV)**

isomer,ΔH relative to the lowest isomer listed (eV)
C(=N/c1nc2ccccc2[nH]1)/c1snc2ccccc12,0.146
C(=N\c1nc2ccccc2[nH]1)/c1snc2ccccc12,0.000

**C12H12BFN2O6 (±0.014 eV)**

isomer,ΔH relative to the lowest isomer listed (eV)
C#CO[C@@H]1C[C@](F)(OC(=O)c2cccc(B(O)O)n2)[C@@H]1NO,0.105
C#CO[C@@H]1C[C@@](F)(OC(=O)c2cccc(B(O)O)n2)[C@H]1NO,0.000
C#CO[C@@H]1C[C@@](F)(OC(=O)c2cccc(B(O)O)n2)[C@@H]1NO,0.184
C#CO[C@@H]1C[C@](F)(OC(=O)c2cccc(B(O)O)n2)[C@H]1NO,0.019

**C14H8F3N (±0.03 eV)**

isomer,ΔH relative to the lowest isomer listed (eV)
N#Cc1ccc(-c2ccc(C(F)(F)F)cc2)cc1,0.000
N#Cc1cccc(-c2ccc(C(F)(F)F)cc2)c1,0.007
C#Cc1ncccc1-c1ccc(C(F)(F)F)cc1,1.757